Conformers, computed (isolated molecules, atoms numbered as in the SMILES, hydrogens last, machine-learned potential, ±0.1 kcal/mol)

**CO[C@@](O)(CCCl)c1ccc(C#N)cc1**

conformer: shape | relative energy (kcal/mol)
1: C1-O2-C3-O4 60°; O2-C3-O4-H19 60°; O2-C3-C5-C6 179°; C3-C5-C6-Cl7 176°; O2-C3-C8-C9 -49° | 0.00
2: C1-O2-C3-O4 -61°; O2-C3-O4-H19 -64°; O2-C3-C5-C6 56°; C3-C5-C6-Cl7 -179°; O2-C3-C8-C9 -15° | 0.46
3: C1-O2-C3-O4 59°; O2-C3-O4-H19 59°; O2-C3-C5-C6 -56°; C3-C5-C6-Cl7 -179°; O2-C3-C8-C9 138° | 0.93
4: C1-O2-C3-O4 62°; O2-C3-O4-H19 56°; O2-C3-C5-C6 -177°; C3-C5-C6-Cl7 -85°; O2-C3-C8-C9 -47° | 1.13
5: C1-O2-C3-O4 -60°; O2-C3-O4-H19 -67°; O2-C3-C5-C6 53°; C3-C5-C6-Cl7 83°; O2-C3-C8-C9 167° | 1.73

**CO[C@@](O)(CCCl)c1ccc(Cl)cc1**

1: C1-O2-C3-O4 56°; O2-C3-O4-H18 73°; O2-C3-C5-C6 -48°; C3-C5-C6-Cl7 -69°; O2-C3-C8-C9 -41° | 0.00
2: C1-O2-C3-O4 57°; O2-C3-O4-H18 83°; O2-C3-C5-C6 -175°; C3-C5-C6-Cl7 81°; O2-C3-C8-C9 140° | 1.61
3: C1-O2-C3-O4 58°; O2-C3-O4-H18 60°; O2-C3-C5-C6 -56°; C3-C5-C6-Cl7 -178°; O2-C3-C8-C9 138° | 2.23
4: C1-O2-C3-O4 -64°; O2-C3-O4-H18 -59°; O2-C3-C5-C6 176°; C3-C5-C6-Cl7 178°; O2-C3-C8-C9 -40° | 2.29
5: C1-O2-C3-O4 56°; O2-C3-O4-H18 -78°; O2-C3-C5-C6 180°; C3-C5-C6-Cl7 180°; O2-C3-C8-C9 147° | 2.91

**CO[C@@](O)(CCCl)c1ccc(F)cc1**

1: C1-O2-C3-O4 56°; O2-C3-O4-H18 72°; O2-C3-C5-C6 -48°; C3-C5-C6-Cl7 -69°; O2-C3-C8-C9 140° | 0.00
2: C1-O2-C3-O4 61°; O2-C3-O4-H18 59°; O2-C3-C5-C6 179°; C3-C5-C6-Cl7 177°; O2-C3-C8-C9 132° | 1.10
3: C1-O2-C3-O4 -61°; O2-C3-O4-H18 -67°; O2-C3-C5-C6 56°; C3-C5-C6-Cl7 -180°; O2-C3-C8-C9 167° | 1.53
4: C1-O2-C3-O4 59°; O2-C3-O4-H18 60°; O2-C3-C5-C6 -56°; C3-C5-C6-Cl7 -179°; O2-C3-C8-C9 138° | 2.19
5: C1-O2-C3-O4 62°; O2-C3-O4-H18 55°; O2-C3-C5-C6 -176°; C3-C5-C6-Cl7 -86°; O2-C3-C8-C9 134° | 2.62

**CO[C@@](O)(CCCl)c1cccs1**

1: C1-O2-C3-O4 55°; O2-C3-O4-H16 75°; O2-C3-C5-C6 -49°; C3-C5-C6-Cl7 -69°; O2-C3-C8-C9 138° | 0.00
2: C1-O2-C3-O4 61°; O2-C3-O4-H16 59°; O2-C3-C5-C6 178°; C3-C5-C6-Cl7 176°; O2-C3-C8-C9 127° | 0.95
3: C1-O2-C3-O4 -61°; O2-C3-O4-H16 -68°; O2-C3-C5-C6 56°; C3-C5-C6-Cl7 -178°; O2-C3-C8-C9 168° | 1.14
4: C1-O2-C3-O4 59°; O2-C3-O4-H16 61°; O2-C3-C5-C6 -56°; C3-C5-C6-Cl7 -178°; O2-C3-C8-C9 131° | 2.34
5: C1-O2-C3-O4 -64°; O2-C3-O4-H16 -59°; O2-C3-C5-C6 173°; C3-C5-C6-Cl7 176°; O2-C3-C8-C9 -41° | 2.34

**CO[C@@](O)(CCF)SC**

1: C1-O2-C3-O4 52°; O2-C3-O4-H13 81°; O2-C3-C5-C6 -55°; C3-C5-C6-F7 -62°; O2-C3-S8-C9 -47° | 0.00
2: C1-O2-C3-O4 49°; O2-C3-O4-H13 154°; O2-C3-C5-C6 176°; C3-C5-C6-F7 61°; O2-C3-S8-C9 -58° | 0.66
3: C1-O2-C3-O4 53°; O2-C3-O4-H13 -81°; O2-C3-C5-C6 -61°; C3-C5-C6-F7 -180°; O2-C3-S8-C9 -43° | 1.71
4: C1-O2-C3-O4 50°; O2-C3-O4-H13 -80°; O2-C3-C5-C6 -64°; C3-C5-C6-F7 -178°; O2-C3-S8-C9 180° | 2.66
5: C1-O2-C3-O4 176°; O2-C3-O4-H13 67°; O2-C3-C5-C6 -47°; C3-C5-C6-F7 -61°; O2-C3-S8-C9 61° | 2.86

**CO[C@@](O)(CCF)c1ccco1**

1: C1-O2-C3-O4 62°; O2-C3-O4-H16 75°; O2-C3-C5-C6 -53°; C3-C5-C6-F7 -62°; O2-C3-C8-C9 126° | 0.00
2: C1-O2-C3-O4 61°; O2-C3-O4-H16 91°; O2-C3-C5-C6 -169°; C3-C5-C6-F7 76°; O2-C3-C8-C9 128° | 1.68
3: C1-O2-C3-O4 46°; O2-C3-O4-H16 81°; O2-C3-C5-C6 -57°; C3-C5-C6-F7 -63°; O2-C3-C8-C9 -19° | 2.39
4: C1-O2-C3-O4 63°; O2-C3-O4-H16 67°; O2-C3-C5-C6 59°; C3-C5-C6-F7 -175°; O2-C3-C8-C9 130° | 2.92
5: C1-O2-C3-O4 67°; O2-C3-O4-H16 53°; O2-C3-C5-C6 -178°; C3-C5-C6-F7 -77°; O2-C3-C8-C9 121° | 3.08